Enthalpies of isomers of C8H11FN4O3S (computed, gas phase, 298.15 K, machine-learned potential, ±0.7 kcal/mol)

{"isomer": "O=S(=O)(N[C@]1(F)CCCCO1)c1ncncn1", "relative_enthalpy_kcal_per_mol": 0.0}
{"isomer": "COC(=O)[C@H](O)CCNc1c(F)nnnc1S", "relative_enthalpy_kcal_per_mol": 29.6}